Geometry, calculated (gas phase, Å, at the energy minimum)

CS(=O)(=O)COC(=S)CS(C)(=O)=O, C5H10O5S3:

Rotational constants (GHz): 0.879, 0.423, 0.345

23
CS(=O)(=O)COC(=S)CS(C)(=O)=O
H 3.0380 0.3175 0.1195
O -1.2977 1.2802 0.9327
H 2.0872 2.7019 -0.7255
C -0.6682 -1.1058 1.8479
H 2.4767 -1.2260 -0.6189
C 0.4233 -1.3851 0.8619
S 0.5812 -2.7821 0.0562
O 2.5740 0.7050 -2.6228
C -2.4939 -0.6986 -0.2532
H -3.3294 -0.0777 -0.5695
O 1.2223 -0.3052 0.7740
O 0.2629 0.0043 -2.0140
C 1.1577 2.2359 -1.0406
H -1.1771 -2.0212 2.1310
C 2.1857 -0.2404 -0.2566
O -2.9778 -0.0151 2.2170
H 0.4397 2.1408 -0.2290
H -2.8306 -1.7116 -0.0499
H -1.6939 -0.6720 -0.9891
H 0.7222 2.7854 -1.8726
S 1.5066 0.6319 -1.6720
S -1.9281 0.0303 1.2448
H -0.2806 -0.5925 2.7288

C[C@H]([C@H]1CCC[C@H](S(=O)(=O)C2CCSCC2)C1)C(C)(C)C, C17H32O2S2:

Rotational constants (GHz): 0.586, 0.128, 0.119

53
C[C@H]([C@H]1CCC[C@H](S(=O)(=O)C2CCSCC2)C1)C(C)(C)C
C 0.1133 0.2629 1.2986
C 4.1167 -0.6303 -3.0952
C -2.4091 -2.8306 0.3358
H 0.6711 2.5671 -1.0259
H 4.3192 -0.7633 -4.1564
H -3.0909 -3.5585 -0.1059
H 5.1335 1.5832 -0.6380
H 5.9700 -0.5914 0.0679
C -2.9201 0.4137 2.4047
H 3.4303 -1.4166 -2.7798
S 5.6990 -0.8468 -2.2522
C 4.4053 0.7966 -0.4295
H -0.9935 -0.6881 -0.2343
C 3.2193 1.0311 -1.3716
H 2.9046 2.0748 -1.2880
H -1.5311 1.2472 -1.2002
H 4.4236 -1.3644 -0.2943
H -3.7216 -2.5207 2.7503
H 4.0877 0.9215 0.6087
C -1.2072 0.0292 0.5569
C -3.9394 -0.9869 -0.3315
C -2.2154 -0.6249 1.5296
C 3.5287 0.7504 -2.8444
O 0.7948 0.2208 -1.9576
H -1.0936 2.7013 1.4409
H 0.5629 -0.6949 1.5588
H -3.7060 0.9428 1.8659
C 0.5448 2.4580 0.0525
H 1.0976 3.2693 0.5266
H 4.2471 1.5031 -3.1735
C -0.9457 2.5695 0.3672
H 2.6145 0.8755 -3.4245
S 1.7364 0.1354 -0.8709
H -4.6393 -1.7110 -0.7518
H -1.8812 -3.3190 1.1566
H 2.0081 1.2474 1.1356
H -4.8140 -2.9230 1.4241
H -3.2573 -0.6855 -1.1264
H -4.8987 -1.3340 2.1770
H -0.0743 0.7926 2.2363
H -1.6765 -2.5641 -0.4248
C -3.1921 -1.6172 0.8435
C 1.1228 1.1034 0.5139
H -1.3441 3.4638 -0.1131
C -1.6931 1.3339 -0.1246
C 5.0929 -0.5558 -0.5764
H -3.3751 -0.0506 3.2769
H -2.7621 1.4725 0.0210
H -2.2131 1.1599 2.7686
H -4.5158 -0.1135 -0.0244
H -1.6173 -1.2475 2.2070
O 2.0999 -1.1659 -0.3717
C -4.2163 -2.1225 1.8621

C[C@H]([C@H]1CCC[C@@H](S(=O)(=O)C2CCSCC2)C1)C(C)(C)C, C17H32O2S2:

Rotational constants (GHz): 0.599, 0.112, 0.109

53
C[C@H]([C@H]1CCC[C@@H](S(=O)(=O)C2CCSCC2)C1)C(C)(C)C
H 2.3572 3.7092 0.2331
H -0.3662 -3.3035 -0.0293
H 0.3800 -0.6647 -2.6152
H 1.2993 -2.8040 -1.7867
H 2.2577 1.5160 -2.9572
C 3.2549 3.6496 -0.3786
S 0.4893 2.0291 -1.5825
H -0.1956 -3.3995 2.2044
C 3.2368 2.4087 -1.2622
S 3.4167 5.1679 -1.3426
H -1.1670 -1.8376 4.5679
H 1.9585 5.7739 -3.0810
C 2.1050 2.3677 -2.2922
C -1.2412 -3.5430 2.4784
H 4.1223 3.6207 0.2790
C 1.0228 -2.0286 -1.0713
C 1.0603 -0.6675 -1.7603
H -4.1389 -1.9954 0.7146
H -2.4701 -0.4646 1.5113
H -1.0847 -2.3296 -1.2975
H -1.2611 -4.0620 3.4381
H 1.0657 4.9916 -1.7739
C -2.0996 -1.4614 1.2435
H -1.7043 -4.1979 1.7395
H -3.9734 -1.5660 3.1873
H -0.2324 -1.0819 3.2848
C -1.2443 -1.3265 3.6072
H -3.2984 -2.8550 4.1861
C -3.3779 -2.4806 3.1647
H 0.0435 -1.2108 1.2900
H -2.9352 -3.1196 0.0902
H -1.7837 -0.3910 3.7665
O 0.2106 2.9930 -0.5489
H 3.2048 1.5145 -0.6349
H -0.9877 0.9149 0.5471
H -1.5008 0.1440 -0.9507
C 0.6246 0.4258 -0.7920
H 4.1731 2.3674 -1.8231
C 1.9622 4.9339 -2.3883
H -3.1444 -1.5390 -0.6544
H 1.1442 3.5422 -3.8143
C -3.1369 -2.0685 0.2985
C 2.0173 3.6261 -3.1657
H 2.9056 3.6321 -3.8000
H 1.7707 -2.0525 -0.2725
H -3.9168 -3.2242 2.5794
O -0.4282 1.9001 -2.6833
H 1.3606 0.5532 0.0062
C -0.7397 0.1277 -0.1653
C -0.7446 -1.2366 0.5302
C -0.3544 -2.3142 -0.4847
C -1.9815 -2.2112 2.5986
H 2.0653 -0.4724 -2.1378

O=S(=O)(O)OC[C@H](O)CC1CC1, C6H12O5S:

Rotational constants (GHz): 1.726, 0.475, 0.449

24
O=S(=O)(O)OC[C@H](O)CC1CC1
H 0.0019 -3.1478 -0.9720
H -0.0345 -4.0776 0.5921
H 1.8016 -1.6649 -0.0629
H -2.3943 1.5338 -0.1773
C -0.6921 0.6106 0.7458
H -1.2122 2.6956 0.4607
O 1.5806 1.3666 -1.4694
C -0.2165 -1.8713 0.8245
H -1.2162 0.5568 1.7064
H -1.8573 -0.9095 -0.1595
C -1.3346 1.7376 -0.0433
H -0.6197 -1.9954 1.8219
O -0.8181 1.8494 -1.3830
O 0.6088 2.9683 -2.9450
C 0.1464 -3.1357 0.0984
C 1.2257 -2.2430 0.6445
C -0.7976 -0.7282 0.0383
O 0.7869 3.4626 -0.5244
H 1.7760 -2.5796 1.5090
O 0.6966 0.8743 0.9928
H 0.7795 1.7544 1.3751
H 1.5121 1.0490 -0.5371
S 0.5811 2.5542 -1.6018
H -0.3040 -0.6601 -0.9337